Computed bonds broken and formed (gas phase, 298.15 K, bond dissociation enthalpies in kcal/mol, machine-learned potential, ±0.6 kcal/mol)

COC(N)C(=O)OCCc1ccccc1 + chloromethane, CCl -> methane, C + COC(N)C(=O)OCC(Cl)c1ccccc1; broken H-C in COC(N)C(=O)OCCc1ccccc1 89.8, C-Cl in chloromethane, CCl 83.6; formed H-C in methane, C 104.7, C-Cl in COC(N)C(=O)OCC(Cl)c1ccccc1 72.3; ΔH 173.4 - 177.0 = -3.6 kcal/mol

COC(N)C(=O)OCN + hydrogen peroxide, OO -> COC(O)C(=O)OCN + hydroxylamine, NO; broken C-N in COC(N)C(=O)OCN 79.4, O-O in hydrogen peroxide, OO 50.1; formed C-O in COC(O)C(=O)OCN 91.0, N-O in hydroxylamine, NO 63.6; ΔH 129.5 - 154.6 = -25.1 kcal/mol

COC(N)C(=O)OCNC(C)=O + hydrogen sulfide, S -> COC(N)S + CC(=O)NCOC=O; broken C-C in COC(N)C(=O)OCNC(C)=O 87.2, S-H in hydrogen sulfide, S 90.9; formed C-S in COC(N)S 70.6, C-H in CC(=O)NCOC=O 99.4; ΔH 178.1 - 170.0 = 8.1 kcal/mol

COC(N)C(=O)OCS + ammonia, N -> CON + NCC(=O)OCS; broken O-C in COC(N)C(=O)OCS 68.6, N-H in ammonia, N 107.2; formed O-N in CON 55.3, C-H in NCC(=O)OCS 80.2; ΔH 175.8 - 135.5 = 40.3 kcal/mol

COC(N)C(=O)OCS(C)(=O)=O + chloromethane, CCl -> CC(=O)OCS(C)(=O)=O + COC(N)Cl; broken C-C in COC(N)C(=O)OCS(C)(=O)=O 88.4, C-Cl in chloromethane, CCl 83.6; formed C-C in CC(=O)OCS(C)(=O)=O 96.0, C-Cl in COC(N)Cl 84.6; ΔH 172.0 - 180.6 = -8.6 kcal/mol

COC(N)C(=O)OCc1ccccc1 + methane, C -> CC(=O)OCc1ccccc1 + COCN; broken C-C in COC(N)C(=O)OCc1ccccc1 86.5, C-H in methane, C 104.7; formed C-C in CC(=O)OCc1ccccc1 94.1, C-H in COCN 94.8; ΔH 191.2 - 188.9 = 2.3 kcal/mol

COCOC(=O)C(N)Br + chloromethane, CCl -> COCOC(C)=O + NC(Cl)Br; broken C-C in COCOC(=O)C(N)Br 87.6, C-Cl in chloromethane, CCl 83.6; formed C-C in COCOC(C)=O 92.7, C-Cl in NC(Cl)Br 77.7; ΔH 171.2 - 170.4 = 0.8 kcal/mol

COCOC(=O)C(N)C(=O)OC + water, O -> COCOC(=O)C(O)C(=O)OC + ammonia, N; broken C-N in COCOC(=O)C(N)C(=O)OC 82.6, O-H in water, O 118.6; formed C-O in COCOC(=O)C(O)C(=O)OC 90.8, N-H in ammonia, N 107.2; ΔH 201.2 - 198.0 = 3.2 kcal/mol